One bond to hydrogen stretched or pressed, calculated positions (Å) and forces (eV/Å, ±0.009). Atoms in the order of the SMILES, hydrogens last

molecule           bond    relaxed length (Å)  length (Å)  force on H, away from its neighbour (eV/Å)  energy above the relaxed shape (eV)
C=C(C)/C=C/C=C/SC  C9–H20  1.087               1.196       -2.648                                      0.160

## C=C(C)/C=C/C=C/SC

Positions:
C1 -0.807 -3.398 -1.925
C2 -0.172 -2.269 -1.573
C3 1.098 -1.845 -2.252
C4 -0.714 -1.428 -0.516
C5 -0.163 -0.279 -0.078
C6 -0.734 0.526 0.976
C7 -0.179 1.676 1.398
S8 -0.855 2.666 2.664
C9 0.371 3.983 2.709
H10 -0.425 -4.039 -2.706
H11 -1.722 -3.699 -1.433
H12 1.382 -2.564 -3.016
H13 1.915 -1.764 -1.534
H14 0.981 -0.868 -2.723
H15 -1.636 -1.770 -0.055
H16 0.758 0.081 -0.524
H17 -1.652 0.173 1.433
H18 0.737 2.042 0.949
H19 0.053 4.680 3.480
H20 0.417 4.557 1.661
H21 1.351 3.591 2.969

Forces:
C1 -0.003 -0.033 -0.012
C2 0.013 0.030 -0.004
C3 -0.012 -0.012 -0.009
C4 -0.012 -0.019 0.001
C5 0.009 0.023 0.008
C6 -0.004 -0.006 -0.006
C7 -0.010 -0.017 0.002
S8 0.054 0.055 -0.027
C9 0.000 1.131 -2.131
H10 -0.003 0.010 0.006
H11 -0.004 0.005 0.004
H12 0.000 0.007 0.003
H13 0.011 0.003 0.008
H14 -0.001 -0.004 0.002
H15 0.008 -0.002 -0.003
H16 -0.006 -0.002 -0.001
H17 -0.005 0.000 0.004
H18 0.007 0.009 0.001
H19 -0.005 0.037 -0.088
H20 -0.060 -1.245 2.337
H21 0.020 0.029 -0.095